Proton affinities, calculated (gas phase, 298.15 K, from a machine-learned potential, ±0.5 kcal/mol):

C#CCNCc1ccccc1

ion formed,atom,proton affinity (kcal/mol)
C#CC[NH2+]Cc1ccccc1,N,224.3

C1CC1CNCC1CC1

ion formed,atom,proton affinity (kcal/mol)
C1CC1C[NH2+]CC1CC1,N,231.6

C=CCNCC#N

ion formed,atom,proton affinity (kcal/mol)
C=CC[NH2+]CC#N,N,208.5
C=CCNCC#[NH+],N,190.5

C=CCNCC(=O)OC

ion formed,atom,proton affinity (kcal/mol)
C=CC[NH2+]CC(=O)OC,N,225.2